## Calculated bond dissociation enthalpies (isolated molecules, 298.15 K, some bonds left out, ±1.9 kJ/mol)

### COC(C)(O)Br

bond,radicals formed,bond dissociation enthalpy (kJ/mol)
C-O,CO[C](C)Br + [OH],412
C-H,[CH2]OC(C)(O)Br + [H],412
C-O,C[O] + C[C](O)Br,376
C-C,CO[C](O)Br + [CH3],368
C-Br,CO[C](C)O + [Br],294

### COC(C)(O)C#N

bond,radicals formed,bond dissociation enthalpy (kJ/mol)
C-C,CO[C](C)O + [C]#N,469
O-H,COC(C)([O])C#N + [H],457
C-H,[CH2]C(O)(C#N)OC + [H],436
C-H,[CH2]OC(C)(O)C#N + [H],411
C-O,[CH3] + CC([O])(O)C#N,368
C-O,CO[C](C)C#N + [OH],362
C-C,CO[C](O)C#N + [CH3],344
C-O,C[O] + C[C](O)C#N,327

### COC(C)(O)C(C)(C)C

bond,radicals formed,bond dissociation enthalpy (kJ/mol)
O-H,COC(C)([O])C(C)(C)C + [H],442
C-H,[CH2]C(O)(OC)C(C)(C)C + [H],428
C-H,[CH2]C(C)(C)C(C)(O)OC + [H],425
C-O,CO[C](C)C(C)(C)C + [OH],416
C-H,[CH2]OC(C)(O)C(C)(C)C + [H],402
C-O,C[O] + C[C](O)C(C)(C)C,372
C-C,CO[C](O)C(C)(C)C + [CH3],362
C-C,COC(C)(O)[C](C)C + [CH3],358
C-C,CO[C](C)O + C[C](C)C,346
C-O,[CH3] + CC(C)(C)C(C)([O])O,343

### COC(C)(O)C(C)=O

bond,radicals formed,bond dissociation enthalpy (kJ/mol)
C-H,[CH2]C(O)(OC)C(C)=O + [H],430
C-H,[CH2]OC(C)(O)C(C)=O + [H],405
C-H,[CH2]C(=O)C(C)(O)OC + [H],402
C-O,CO[C](C)C(C)=O + [OH],371
C-C,COC(C)(O)[C]=O + [CH3],370
C-C,CO[C](C)O + C[C]=O,339
C-O,C[O] + C[C](O)C(C)=O,303
C-C,CO[C](O)C(C)=O + [CH3],301